# Heats of reaction (computed, gas phase, 298.15 K, ±0.5 to 1.2 kcal/mol)

reaction,type,reaction enthalpy (kcal/mol),Gibbs energy of reaction (kcal/mol)
CC(=O)OC(CC1CC1)C(=O)NCBr + Cl -> CC(=O)OC(CC1CC1)C(=O)NCCl + Br,exchange of bromine for chlorine,2.3,2.1
O=C(CCl)OCF + O -> O=C(CO)OCF + Cl,exchange of chlorine for hydroxyl,1.1,1.7
Clc1ccc(N2C=CCC2)cc1 + O -> OC1CCCN1c1ccc(Cl)cc1,addition of water to the C=C bond,-13.5,-1.9
OCN1C=CCC1 + ClCl -> OCN1C=CCC1Cl + Cl,chlorination of a saturated carbon,-34.3,-33.8
CS(=O)(=O)C(N)CC=O + C#N -> CS(=O)(=O)C(N)CC(O)C#N,addition of hydrogen cyanide to the carbonyl group,-14.8,-3.2
CC(=O)N=CC(C)C + ClCl -> CC(C)C=NC(=O)CCl + Cl,chlorination of a saturated carbon,-24.6,-24.0
C=CCC=CC(=O)CCC + BrBr -> CCCC(=O)C=CCC(Br)CBr,addition of bromine to the C=C bond,-29.6,-17.6
N#Cc1nncn1C(=O)C(C(=O)O)C(=O)C1CCc2[nH]nnc2C1 -> N#Cc1nncn1C(=O)CC(=O)C1CCc2[nH]nnc2C1 + O=C=O,loss of carbon dioxide,-10.7,-22.5